Binding of pairs of molecules (calculated, gas phase, best geometry found, against the relaxed molecules far apart, ±0.1 kcal/mol)

{"pair": "C[C@@H](CO)N=O with CCO", "energy_gained_on_contact_kcal_per_mol": 6.0, "closest_contact": "O···H 1.95 Å"}
{"pair": "F with C1=CCC=C1", "energy_gained_on_contact_kcal_per_mol": 5.2, "closest_contact": "H···C 2.21 Å"}